Enthalpies of isomers of C7H9NO4, computed (isolated molecules, 298.15 K, ±0.01 eV)

{"isomer": "C=C(CO/C=C/[C@H]1CO1)[N+](=O)[O-]", "relative_enthalpy_ev": 0.000}
{"isomer": "C=C(CO/C=C\\[C@H]1CO1)[N+](=O)[O-]", "relative_enthalpy_ev": 0.019}